# Reaction energies (calculated, gas phase, 298.15 K, ±0.7 kcal/mol)

reaction: reaction enthalpy (kcal/mol)
C=CCC(CF)=NO + 1,3-butadiene (C=CC=C) = ON=C(CF)CC1CC=CCC1: -39.9